**Conformers, calculated (isolated molecules, atoms numbered as in the SMILES, hydrogens last, ±0.1 kcal/mol)**

C[S@](=O)CO/C=C\[N+](=O)[O-]:

conformer: shape | relative energy (kcal/mol)
1: C1-S2-C4-O5 53°; S2-C4-O5-C6 75°; C4-O5-C6-C7 -164°; C6-C7-N8-O9 -167° | 0.00
2: C1-S2-C4-O5 -61°; S2-C4-O5-C6 -81°; C4-O5-C6-C7 160°; C6-C7-N8-O9 167° | 2.13
3: C1-S2-C4-O5 -177°; S2-C4-O5-C6 -76°; C4-O5-C6-C7 178°; C6-C7-N8-O9 1° | 2.15

CP(C)CC(=O)C(=O)CC1CC1:

1: C1-P2-C4-C5 -53°; P2-C4-C5-O6 86°; C4-C5-C7-O8 -9°; C5-C7-C9-C10 -88°; C7-C9-C10-C11 155° | 0.00
2: C1-P2-C4-C5 61°; P2-C4-C5-O6 -82°; C4-C5-C7-O8 -1°; C5-C7-C9-C10 -90°; C7-C9-C10-C11 85° | 0.84
3: C1-P2-C4-C5 -44°; P2-C4-C5-O6 -85°; C4-C5-C7-O8 9°; C5-C7-C9-C10 -176°; C7-C9-C10-C11 158° | 0.88
4: C1-P2-C4-C5 -44°; P2-C4-C5-O6 -83°; C4-C5-C7-O8 3°; C5-C7-C9-C10 -74°; C7-C9-C10-C11 -145° | 0.93
5: C1-P2-C4-C5 177°; P2-C4-C5-O6 91°; C4-C5-C7-O8 -20°; C5-C7-C9-C10 -176°; C7-C9-C10-C11 85° | 1.86

COCBC[N+](=O)[O-]:

1: C1-O2-C3-B4 -180°; O2-C3-B4-C5 0°; C3-B4-C5-N6 -180°; B4-C5-N6-O7 -88° | 0.00
2: C1-O2-C3-B4 73°; O2-C3-B4-C5 -179°; C3-B4-C5-N6 5°; B4-C5-N6-O7 -83° | 2.78
3: C1-O2-C3-B4 180°; O2-C3-B4-C5 -180°; C3-B4-C5-N6 -180°; B4-C5-N6-O7 -90° | 3.15
4: C1-O2-C3-B4 -72°; O2-C3-B4-C5 178°; C3-B4-C5-N6 174°; B4-C5-N6-O7 -90° | 4.24

CC(C)C#CCCF:

1: C5-C6-C7-F8 -180° | 0.00
2: C5-C6-C7-F8 -66° | 0.91